## Computed conformers (gas phase, atoms numbered as in the SMILES, hydrogens last, from a machine-learned potential, ±0.1 kcal/mol)

### CC#CCN(C=O)CCOC

| conformer | shape | relative energy (kcal/mol) |
| --- | --- | --- |
| 1 | C3-C4-N5-C6 113°; C4-N5-C6-O7 178°; C4-N5-C8-C9 -95°; N5-C8-C9-O10 64°; C8-C9-O10-C11 -177° | 0.00 |
| 2 | C3-C4-N5-C6 134°; C4-N5-C6-O7 -4°; C4-N5-C8-C9 -73°; N5-C8-C9-O10 -65°; C8-C9-O10-C11 176° | 0.89 |
| 3 | C3-C4-N5-C6 109°; C4-N5-C6-O7 4°; C4-N5-C8-C9 -85°; N5-C8-C9-O10 65°; C8-C9-O10-C11 -179° | 1.23 |
| 4 | C3-C4-N5-C6 -93°; C4-N5-C6-O7 -4°; C4-N5-C8-C9 -79°; N5-C8-C9-O10 -64°; C8-C9-O10-C11 169° | 1.41 |
| 5 | C3-C4-N5-C6 -117°; C4-N5-C6-O7 1°; C4-N5-C8-C9 -94°; N5-C8-C9-O10 -68°; C8-C9-O10-C11 173° | 1.50 |

### CC#CCN(C=O)CF

| conformer | shape | relative energy (kcal/mol) |
| --- | --- | --- |
| 1 | C3-C4-N5-C6 131°; C4-N5-C6-O7 -5°; C4-N5-C8-F9 -74° | 0.00 |
| 2 | C3-C4-N5-C6 -130°; C4-N5-C6-O7 4°; C4-N5-C8-F9 75° | 0.00 |
| 3 | C3-C4-N5-C6 134°; C4-N5-C6-O7 -5°; C4-N5-C8-F9 -74° | 0.01 |
| 4 | C3-C4-N5-C6 117°; C4-N5-C6-O7 177°; C4-N5-C8-F9 -73° | 1.39 |
| 5 | C3-C4-N5-C6 -89°; C4-N5-C6-O7 -5°; C4-N5-C8-F9 -78° | 1.86 |

### CC#CCN(C=O)COc1ccccc1

| conformer | shape | relative energy (kcal/mol) |
| --- | --- | --- |
| 1 | C3-C4-N5-C6 107°; C4-N5-C6-O7 -177°; C4-N5-C8-O9 -61°; N5-C8-O9-C10 -73°; C8-O9-C10-C11 -7° | 0.00 |
| 2 | C3-C4-N5-C6 -133°; C4-N5-C6-O7 6°; C4-N5-C8-O9 71°; N5-C8-O9-C10 -173°; C8-O9-C10-C11 174° | 1.19 |
| 3 | C3-C4-N5-C6 -132°; C4-N5-C6-O7 5°; C4-N5-C8-O9 71°; N5-C8-O9-C10 -173°; C8-O9-C10-C11 175° | 1.20 |
| 4 | C3-C4-N5-C6 133°; C4-N5-C6-O7 -5°; C4-N5-C8-O9 -71°; N5-C8-O9-C10 173°; C8-O9-C10-C11 -174° | 1.20 |
| 5 | C3-C4-N5-C6 119°; C4-N5-C6-O7 0°; C4-N5-C8-O9 -60°; N5-C8-O9-C10 -68°; C8-O9-C10-C11 -17° | 1.39 |

### CC#CCN(C=O)CS

| conformer | shape | relative energy (kcal/mol) |
| --- | --- | --- |
| 1 | C3-C4-N5-C6 -131°; C4-N5-C6-O7 -167°; C4-N5-C8-S9 79°; N5-C8-S9-H18 70° | 0.00 |
| 2 | C3-C4-N5-C6 -127°; C4-N5-C6-O7 2°; C4-N5-C8-S9 67°; N5-C8-S9-H18 67° | 0.84 |
| 3 | C3-C4-N5-C6 143°; C4-N5-C6-O7 -6°; C4-N5-C8-S9 -63°; N5-C8-S9-H18 81° | 1.00 |
| 4 | C3-C4-N5-C6 132°; C4-N5-C6-O7 173°; C4-N5-C8-S9 -66°; N5-C8-S9-H18 84° | 1.23 |
| 5 | C3-C4-N5-C6 111°; C4-N5-C6-O7 -175°; C4-N5-C8-S9 98°; N5-C8-S9-H18 74° | 1.43 |

### CC#CCN(C=O)Cc1ccc(Cl)cc1

| conformer | shape | relative energy (kcal/mol) |
| --- | --- | --- |
| 1 | C3-C4-N5-C6 -124°; C4-N5-C6-O7 -173°; C4-N5-C8-C9 71°; N5-C8-C9-C10 -107° | 0.00 |
| 2 | C3-C4-N5-C6 -124°; C4-N5-C6-O7 -173°; C4-N5-C8-C9 71°; N5-C8-C9-C10 -107° | 0.00 |
| 3 | C3-C4-N5-C6 123°; C4-N5-C6-O7 174°; C4-N5-C8-C9 -72°; N5-C8-C9-C10 109° | 0.01 |
| 4 | C3-C4-N5-C6 -123°; C4-N5-C6-O7 -1°; C4-N5-C8-C9 63°; N5-C8-C9-C10 62° | 0.48 |
| 5 | C3-C4-N5-C6 123°; C4-N5-C6-O7 0°; C4-N5-C8-C9 -62°; N5-C8-C9-C10 -73° | 0.51 |

### CC#CCN(C=O)Cc1ccc(OC)cc1

| conformer | shape | relative energy (kcal/mol) |
| --- | --- | --- |
| 1 | C3-C4-N5-C6 121°; C4-N5-C6-O7 175°; C4-N5-C8-C9 -69°; N5-C8-C9-C10 -70°; C11-C12-O13-C14 -178° | 0.00 |
| 2 | C3-C4-N5-C6 121°; C4-N5-C6-O7 174°; C4-N5-C8-C9 -67°; N5-C8-C9-C10 113°; C11-C12-O13-C14 1° | 0.02 |
| 3 | C3-C4-N5-C6 124°; C4-N5-C6-O7 173°; C4-N5-C8-C9 -70°; N5-C8-C9-C10 -73°; C11-C12-O13-C14 0° | 0.03 |
| 4 | C3-C4-N5-C6 -123°; C4-N5-C6-O7 -175°; C4-N5-C8-C9 65°; N5-C8-C9-C10 66°; C11-C12-O13-C14 180° | 0.04 |
| 5 | C3-C4-N5-C6 121°; C4-N5-C6-O7 0°; C4-N5-C8-C9 -61°; N5-C8-C9-C10 110°; C11-C12-O13-C14 -1° | 0.12 |